**Bonds broken and formed, calculated (isolated molecules, 298.15 K, bond dissociation enthalpies in kJ/mol, machine-learned potential, ±2 kJ/mol)**

C#CCNS(=O)(=O)CC(C)(C)C + CCl -> C + C#CCNS(=O)(=O)CC(C)(C)CCl
Broken: H-C in C#CCNS(=O)(=O)CC(C)(C)C 430.1, C-Cl in CCl 349.7
Formed: H-C in C 438.0, C-Cl in C#CCNS(=O)(=O)CC(C)(C)CCl 358.2
ΔH = 779.8 - 796.2 = -16.4 kJ/mol